Calculated conformers (gas phase, atoms numbered as in the SMILES, hydrogens last, ±0.004 eV)

FC(F)(F)N1CCC(Cl)CC1

| conformer | shape | relative energy (eV) |
| --- | --- | --- |
| 1 | F1-C2-N5-C6 56°; C2 on N5 equatorial; Cl9 on C8 axial | 0.000 |
| 2 | F1-C2-N5-C6 -56°; C2 on N5 equatorial; Cl9 on C8 equatorial | 0.006 |
| 3 | F1-C2-N5-C6 -68° | 0.268 |
| 4 | F1-C2-N5-C6 170° | 0.275 |

FC(F)(F)N1CCC(c2ccccc2)CC1

| conformer | shape | relative energy (eV) |
| --- | --- | --- |
| 1 | F1-C2-N5-C6 64°; C7-C8-C9-C10 62°; C2 on N5 equatorial; C9 on C8 equatorial | 0.000 |
| 2 | F1-C2-N5-C6 -173°; C7-C8-C9-C10 -62°; C2 on N5 axial; C9 on C8 equatorial | 0.072 |
| 3 | F1-C2-N5-C6 172°; C7-C8-C9-C10 60° | 0.253 |
| 4 | F1-C2-N5-C6 171°; C7-C8-C9-C10 -122° | 0.303 |

FC1CCN(Br)CC1

| conformer | shape | relative energy (eV) |
| --- | --- | --- |
| 1 | F1 on C2 axial; Br6 on N5 equatorial | 0.000 |
| 2 | F1 on C2 axial; Br6 on N5 axial | 0.038 |
| 3 | F1 on C2 equatorial; Br6 on N5 axial | 0.070 |

FC1CCN(C(F)(F)F)CC1

| conformer | shape | relative energy (eV) |
| --- | --- | --- |
| 1 | C4-N5-C6-F7 64°; F1 on C2 axial; C6 on N5 equatorial | 0.000 |
| 2 | C4-N5-C6-F7 68°; F1 on C2 equatorial; C6 on N5 axial | 0.093 |
| 3 | C4-N5-C6-F7 71° | 0.264 |

FC1CCN(c2ccccc2)CC1

| conformer | shape | relative energy (eV) |
| --- | --- | --- |
| 1 | C4-N5-C6-C7 -170° | 0.000 |
| 2 | C4-N5-C6-C7 -155° | 0.207 |
| 3 | C4-N5-C6-C7 11° | 0.208 |

FN1CCC(C(F)(F)F)CC1

| conformer | shape | relative energy (eV) |
| --- | --- | --- |
| 1 | C4-C5-C6-F7 59°; F1 on N2 equatorial; C6 on C5 equatorial | 0.000 |
| 2 | C4-C5-C6-F7 -179°; F1 on N2 axial; C6 on C5 equatorial | 0.039 |
| 3 | C4-C5-C6-F7 -176°; F1 on N2 equatorial; C6 on C5 axial | 0.085 |
| 4 | C4-C5-C6-F7 179° | 0.258 |
| 5 | C4-C5-C6-F7 174° | 0.291 |